Geometry, calculated (isolated molecules, Å, at the energy minimum):

13
C4H6O3
O -1.33 -2.26 -1.06
C -0.32 -0.68 0.37
H -0.56 1.52 0.36
H 2.22 0.25 0.71
H 1.31 2.91 0.62
H -0.98 -0.93 1.20
H -1.86 -2.35 -1.86
C -1.11 -0.94 -0.89
C 0.17 0.73 0.46
O -1.52 -0.11 -1.65
H 0.50 -1.39 0.41
O 2.01 2.26 0.72
C 1.46 1.01 0.63
SMILES: O=C(O)C/C=C/O